Bond dissociation enthalpies (computed, gas phase, 298.15 K, from a machine-learned potential, ±2 kJ/mol):

**Cc1ccc(CS(N)(=O)=O)cc1**

| bond | radicals formed | bond dissociation enthalpy (kJ/mol) |
| --- | --- | --- |
| C-C | methyl radical ([CH3]) + NS(=O)(=O)Cc1cc[c]cc1 | 433 |
| C-C | Cc1cc[c]cc1 + [CH2]S(N)(=O)=O | 446 |
| C-S | [CH2]c1ccc(C)cc1 + N[S](=O)=O | 266 |
| N-S | Cc1ccc(C[S](=O)=O)cc1 + amino radical ([NH2]) | 326 |
| C-H | [CH2]c1ccc(CS(N)(=O)=O)cc1 + hydrogen atom ([H]) | 374 |
| C-H | Cc1[c]cc(CS(N)(=O)=O)cc1 + hydrogen atom ([H]) | 472 |
| C-H | Cc1c[c]c(CS(N)(=O)=O)cc1 + hydrogen atom ([H]) | 473 |
| C-H | Cc1ccc([CH]S(N)(=O)=O)cc1 + hydrogen atom ([H]) | 385 |
| N-H | Cc1ccc(CS([NH])(=O)=O)cc1 + hydrogen atom ([H]) | 445 |

**O=[N+]([O-])c1cccc([N+](=O)[O-])n1**

| bond | radicals formed | bond dissociation enthalpy (kJ/mol) |
| --- | --- | --- |
| C-H | O=[N+]([O-])c1[c]ccc([N+](=O)[O-])n1 + hydrogen atom ([H]) | 487 |
| C-H | O=[N+]([O-])c1c[c]cc([N+](=O)[O-])n1 + hydrogen atom ([H]) | 478 |
| C-N | O=[N+][O-] + O=[N+]([O-])c1ccc[c]n1 | 271 |

**Brc1ccc2c(Br)c[nH]c2c1**

| bond | radicals formed | bond dissociation enthalpy (kJ/mol) |
| --- | --- | --- |
| C-Br | bromine atom ([Br]) + Brc1c[nH]c2c[c]ccc12 | 345 |
| C-Br | Brc1ccc2[c]c[nH]c2c1 + bromine atom ([Br]) | 367 |
| C-H | Brc1[c]cc2c(Br)c[nH]c2c1 + hydrogen atom ([H]) | 479 |
| C-H | Brc1c[c]c2c(Br)c[nH]c2c1 + hydrogen atom ([H]) | 478 |
| C-H | Brc1ccc2c(Br)[c][nH]c2c1 + hydrogen atom ([H]) | 506 |
| N-H | BrC1=C[N]c2cc(Br)ccc21 + hydrogen atom ([H]) | 374 |
| C-H | Brc1[c]c2[nH]cc(Br)c2cc1 + hydrogen atom ([H]) | 481 |

**CNCC#N**

| bond | radicals formed | bond dissociation enthalpy (kJ/mol) |
| --- | --- | --- |
| C-N | methyl radical ([CH3]) + N#CC[NH] | 354 |
| C-N | C[NH] + [CH2]C#N | 314 |
| C-C | [CH2]NC + [C]#N | 469 |
| C-H | [CH2]NCC#N + hydrogen atom ([H]) | 396 |
| N-H | C[N]CC#N + hydrogen atom ([H]) | 406 |
| C-H | CN[CH]C#N + hydrogen atom ([H]) | 347 |